## Enthalpies of isomers (computed, isolated molecules, 298.15 K, from a machine-learned potential, ±1.4 kJ/mol)

### C10H11ClN6O5S

isomer: enthalpy above the lowest of these (kJ/mol)
- O=C(CS(=O)(=O)c1nnno1)n1nc2c(n1)[C@H](Cl)CC[C@H](O)C2: 0.0
- O=C(CS(=O)(=O)c1nnno1)n1nc2c(n1)[C@H](Cl)CC[C@@H](O)C2: 9.8

### C13H18O

- C[C@H]1CCC[C@@H](Cc2ccccc2)O1: 0.0
- C[C@H]1CCC[C@H](Cc2ccccc2)O1: 11.4

### C14H10N8OS

- C=Cc1nnsc1/N=C/c1cnnc(C(=O)Nc2cnccn2)c1: 0.0
- C=Cc1nnsc1/N=C\c1cnnc(C(=O)Nc2cnccn2)c1: 25.4